**Isomers (computed, isolated molecules, 298.15 K)**

**C11H15BrN2OS (±0.3 kcal/mol)**

isomer: enthalpy above the lowest of these (kcal/mol)
C#C[C@@]12CC[C@@]1(Br)C[C@@H](C)S[C@@H](/C=N/O)N2: 0.0
C#C[C@@]12CC[C@@]1(Br)C[C@H](C)S[C@H](/C=N/O)N2: 0.4
C#C[C@@]12CC[C@@]1(Br)C[C@@H](C)S[C@H](/C=N/O)N2: 1.8
C#C[C@@]12CC[C@@]1(Br)C[C@H](C)S[C@@H](/C=N\O)N2: 5.3

**C12H14O (±0.2 kcal/mol)**

C=Cc1cccc(/C=C/CCO)c1: 0.0
C=Cc1cccc(/C=C\CCO)c1: 1.8

**C8H18N3O2P (±0.2 kcal/mol)**

CO[C@@H]1NC[C@H](P(C)C)[C@@H](C(N)=O)N1: 0.0
CO[C@@H]1NC[C@H](P(C)C)[C@H](C(N)=O)N1: 1.3
CO[C@@H]1NC[C@@H](P(C)C)[C@H](C(N)=O)N1: 2.0
CO[C@@H]1NC[C@@H](P(C)C)[C@@H](C(N)=O)N1: 2.5

**C12H21N3O3S (±0.3 kcal/mol)**

CO[C@@H]1[C@@H]([C@@H](O)C(C)C)[C@]1(O)CCCc1nnsn1: 0.0
CO[C@@H]1[C@@H]([C@@H](O)C(C)C)[C@@]1(O)CCCc1nnsn1: 1.4
CO[C@@H]1[C@@H]([C@H](O)C(C)C)[C@]1(O)CCCc1nnsn1: 1.8
CO[C@@H]1[C@@H]([C@H](O)C(C)C)[C@@]1(O)CCCc1nnsn1: 2.7

**C6H8N2O2Si (±0.2 kcal/mol)**

N#CC[C@@H]1C(=O)NC(=O)[C@H]1[SiH3]: 0.0
N#CC[C@@H]1C(=O)NC(=O)[C@@H]1[SiH3]: 1.1

**C5H7NOS (±0.4 kcal/mol)**

C=C/C=C(\S)C(N)=O: 0.0
N#C[C@@H]1CO[C@H](S)C1: 6.7
N#C[C@@H]1C[C@H](S)CO1: 10.5
C=C[C@@H]1C(=O)N[C@H]1S: 13.7

**C11H9NO2 (±0.6 kcal/mol)**

N#Cc1ccc([C@@H]2CCOC2=O)cc1: 0.0
O=Cc1cc(Cc2ccccc2)no1: 40.1

**C9H19N (±0.5 kcal/mol)**

CC[C@H]1CC[C@H](CN)CC1: 0.0
CC(C)[C@@H]1CCC[C@H](C)N1: 0.5
CC(C)[C@@H]1CC[C@@H](CN)C1: 4.1
CC(C)(C)C1CCNCC1: 5.5
CCC1CCN(CC)CC1: 8.3
C[C@@H]1CCCC[C@H]1N(C)C: 11.2
CC(C)C/C=N/CC(C)C: 12.4
CC/C=C/N(C)CC(C)C: 23.7